## Enthalpies of isomers, calculated (isolated molecules, 298.15 K, ±1 kJ/mol)

### C3H9N3

{"isomer": "NC/C=N\\CN", "delta_h_relative_to_the_lowest_isomer_listed_kj_per_mol": 13.5}
{"isomer": "NC/C=N/CN", "delta_h_relative_to_the_lowest_isomer_listed_kj_per_mol": 0.0}

### C15H14O

{"isomer": "C(=C\\Oc1ccccc1)/Cc1ccccc1", "delta_h_relative_to_the_lowest_isomer_listed_kj_per_mol": 2.2}
{"isomer": "C(=C/Oc1ccccc1)/Cc1ccccc1", "delta_h_relative_to_the_lowest_isomer_listed_kj_per_mol": 0.0}

### C7H10O5S

{"isomer": "CS(=O)(=O)C/C=C\\C(=O)CC(=O)O", "delta_h_relative_to_the_lowest_isomer_listed_kj_per_mol": 4.5}
{"isomer": "CS(=O)(=O)C/C=C/C(=O)CC(=O)O", "delta_h_relative_to_the_lowest_isomer_listed_kj_per_mol": 0.0}